Calculated electron affinities of radicals (isolated molecules, 298.15 K, machine-learned potential, ±0.02 eV)

radical: anion; electron affinity (eV)
- CCc1ccc([NH])cn1: CCc1ccc([NH-])cn1; 1.787
- [CH2]C(=O)Nc1ccc(CC)cn1: [CH2-]C(=O)Nc1ccc(CC)cn1; 1.984
- [CH2]C(=O)Nc1ccc(CC)nc1: [CH2-]C(=O)Nc1ccc(CC)nc1; 2.056
- CCc1ccc([O])cn1: CCc1ccc([O-])cn1; 2.441
- CCc1ccc([N]C(C)=O)nc1: CCc1ccc([N-]C(C)=O)nc1; 2.832
- CCc1ccc([N]C(C)=O)cn1: CCc1ccc([N-]C(C)=O)cn1; 2.838